## Heats of reaction (calculated, gas phase, 298.15 K, from a machine-learned potential, ±0.7 kcal/mol)

reaction	reaction enthalpy (kcal/mol)	ΔG (kcal/mol)
O=CCC(Cc1ccc(C(F)(F)F)cc1)B(O)O + C → CC(Cc1ccc(C(F)(F)F)cc1)B(O)O + CC=O	4.8	1.9
O=CCC(Cc1ccc(C(F)(F)F)cc1)B(O)O + ClCl → O=CCC(Cl)(Cc1ccc(C(F)(F)F)cc1)B(O)O + Cl	-30.0	-28.9
O=CCC(Cc1ccc(C(F)(F)F)cc1)B(O)O + C#N → N#CC(O)CC(Cc1ccc(C(F)(F)F)cc1)B(O)O	-12.1	-1.1
O=CCC(Cc1ccc(C(F)(F)F)cc1)B(O)O + ClCl → O=CCC(B(O)O)C(Cl)c1ccc(C(F)(F)F)cc1 + Cl	-30.7	-30.0
CC(=O)OOC(=O)CC1CO1 + O → CC(=O)OOC(=O)CC(O)CO	-25.1	-14.1
CC(=O)OOC(=O)CC1CO1 + C → CC(=O)OOC(C)=O + CC1CO1	1.1	-1.3
CC(=O)OOC(=O)CC1CO1 + [H][H] → CC(=O)O + O=C(O)CC1CO1	-79.7	-83.8
CC(=O)OOC(=O)CC1CO1 + ClCl → CC(=O)OOC(=O)CC1OC1Cl + Cl	-30.2	-29.4
OCC1C=CCC=C1 + Cl → OCC1C=CCCC1Cl	-14.8	-3.6
OCC1C=CCC=C1 + [H][H] → OCC1C=CCCC1	-26.8	-17.7
OCC1C=CCC=C1 + Br → OCC1C=CCC(Br)C1	-16.4	-5.1
OCC1C=CCC=C1 + ClCl → OCC1C=CC(Cl)C=C1 + Cl	-30.1	-29.3
CC(=O)ON=CB(O)O + [H][H] → CC(=O)ONCB(O)O	-18.3	-9.4
CC(=O)ON=CB(O)O + ClCl → O=C(CCl)ON=CB(O)O + Cl	-21.3	-20.0
CC(=O)ON=CB(O)O + C → CC + O=CON=CB(O)O	9.4	9.2
C=CC(N)CC(C=C)Cc1ccccc1 + Cl → C=CC(N)CC(CCCl)Cc1ccccc1	-13.8	-2.4
C=CC(N)CC(C=C)Cc1ccccc1 + O[N+](=O)[O-] → C=CC(N)CC(C=C)Cc1cccc([N+](=O)[O-])c1 + O	-30.9	-28.6
C=CC(N)CC(C=C)Cc1ccccc1 + Cl → C=CC(Cc1ccccc1)CC(N)C(C)Cl	-19.5	-8.4
C=CC(N)CC(C=C)Cc1ccccc1 + C → C=C + C=CC(N)CC(C)Cc1ccccc1	4.8	3.7
CCCC=NCN(C)C + ClCl → CN(C)CN=CCCCCl + Cl	-28.9	-27.9
CCCC=NCN(C)C + [H][H] → CCCCNCN(C)C	-19.5	-10.6
CCCC=NCN(C)C + C → CC + CCC=NCN(C)C	2.5	1.5
CCCC=NCN(C)C + ClCl → CCCC=NCN(C)CCl + Cl	-30.2	-30.0
CCc1cccc([N+](=O)[O-])n1 + O[N+](=O)[O-] → CCc1cc([N+](=O)[O-])cc([N+](=O)[O-])n1 + O	-25.7	-24.3
CCc1cccc([N+](=O)[O-])n1 + O[N+](=O)[O-] → CCc1ccc([N+](=O)[O-])c([N+](=O)[O-])n1 + O	-19.6	-18.2
CCc1cccc([N+](=O)[O-])n1 + ClCl → CC(Cl)c1cccc([N+](=O)[O-])n1 + Cl	-29.1	-28.1
CCC(N)C(=O)NCOC + ClCl → COCNC(=O)C(N)C(C)Cl + Cl	-32.4	-31.4
CCC(N)C(=O)NCOC + C → CC + COCNC(=O)C(C)N	2.4	1.3
CCC(N)C(=O)NCOC + C → CCCN + COCNC(C)=O	7.2	3.7
CCC(N)C(=O)NCOC + ClCl → COCNC(=O)C(N)CCCl + Cl	-28.7	-27.7